Electron affinities of radicals, calculated (gas phase, 298.15 K, ±1.8 kJ/mol):

{"radical": "NCCCC[O]", "anion": "NCCCC[O-]", "electron_affinity_kj_per_mol": 204.2}